# Calculated bond strengths of C#CCOC(=O)c1cccc(N(C)C)c1 (gas phase, 298.15 K, machine-learned potential, ±3 kJ/mol)

bond	radicals formed	bond dissociation enthalpy (kJ/mol)
C-C	[C]#C + [CH2]OC(=O)c1cccc(N(C)C)c1	505.5
C-O	C#C[CH2] + CN(C)c1cccc(C([O])=O)c1	310.3
C-O	C#CC[O] + CN(C)c1cccc([C]=O)c1	419.5
C-C	C#CCO[C]=O + CN(C)c1c[c]ccc1	454.0
C-N	C#CCOC(=O)c1c[c]ccc1 + C[N]C	398.8
C-N	C#CCOC(=O)c1cccc([N]C)c1 + methyl radical, [CH3]	296.1
C-H	[C]#CCOC(=O)c1cccc(N(C)C)c1 + hydrogen atom, [H]	559.1
C-H	C#C[CH]OC(=O)c1cccc(N(C)C)c1 + hydrogen atom, [H]	364.4
C-H	C#CCOC(=O)c1[c]ccc(N(C)C)c1 + hydrogen atom, [H]	481.1
C-H	C#CCOC(=O)c1c[c]cc(N(C)C)c1 + hydrogen atom, [H]	470.7
C-H	C#CCOC(=O)c1cc[c]c(N(C)C)c1 + hydrogen atom, [H]	465.8
C-H	C#CCOC(=O)c1cccc(N([CH2])C)c1 + hydrogen atom, [H]	377.3
C-H	C#CCOC(=O)c1[c]c(N(C)C)ccc1 + hydrogen atom, [H]	470.5